Bond dissociation enthalpy by substituent (computed, gas phase, 298.15 K, from a machine-learned potential, ±0.5 kcal/mol)

| substituent | molecule | product | bond dissociation enthalpy (kcal/mol) |
| --- | --- | --- | --- |
| amino | COOCCCCN | [CH2]CCOOC + [CH2]N | 81.7 |
| mercapto | COOCCCCS | [CH2]CCOOC + [CH2]S | 83.2 |
| methyl | CCCCCOOC | [CH2]C + [CH2]CCOOC | 88.2 |
| H | CCCCOOC | [CH3] + [CH2]CCOOC | 89.1 |
| nitro | COOCCCC[N+](=O)[O-] | [CH2]CCOOC + [CH2][N+](=O)[O-] | 91.1 |

| substituent | molecule | product | bond dissociation enthalpy (kcal/mol) |
| --- | --- | --- | --- |
| vinyl | C=Cc1cncc(N)c1 | C=Cc1[c]c(N)cnc1 + [H] | 112.3 |
| phenyl | Nc1cncc(-c2ccccc2)c1 | Nc1[c]c(-c2ccccc2)cnc1 + [H] | 112.7 |
| benzyl | Nc1cncc(Cc2ccccc2)c1 | Nc1[c]c(Cc2ccccc2)cnc1 + [H] | 112.9 |
| trifluoromethyl | Nc1cncc(C(F)(F)F)c1 | Nc1[c]c(C(F)(F)F)cnc1 + [H] | 114.2 |
| formyl | Nc1cncc(C=O)c1 | Nc1[c]c(C=O)cnc1 + [H] | 115.0 |

| substituent | molecule | product | bond dissociation enthalpy (kcal/mol) |
| --- | --- | --- | --- |
| cyano | N#Cc1cccc(CCC2CC2)c1 | N#Cc1cccc(C[CH]C2CC2)c1 + [H] | 97.4 |
| chloro | Clc1cccc(CCC2CC2)c1 | Clc1cccc(C[CH]C2CC2)c1 + [H] | 97.4 |
| fluoro | Fc1cccc(CCC2CC2)c1 | Fc1cccc(C[CH]C2CC2)c1 + [H] | 97.4 |
| hydroxymethyl | OCc1cccc(CCC2CC2)c1 | OCc1cccc(C[CH]C2CC2)c1 + [H] | 97.7 |
| benzyl | c1ccc(Cc2cccc(CCC3CC3)c2)cc1 | [CH](Cc1cccc(Cc2ccccc2)c1)C1CC1 + [H] | 98.7 |